Relaxed molecules: computed positions (Å); atoms in the order of the SMILES, hydrogens last

atom	x (Å)	y (Å)	z (Å)
C1	1.817	2.367	1.804
C2	1.398	1.356	1.297
C3	0.851	0.158	0.679
O4	1.531	-0.825	0.486
C5	-0.615	0.222	0.319
C6	-1.063	-1.014	-0.433
C7	-0.480	-1.058	-1.819
O8	0.146	-0.215	-2.361
Br9	-0.914	-2.731	-2.742
H10	2.208	3.249	2.249
H11	-1.178	0.331	1.248
H12	-0.787	1.130	-0.260
H13	-0.768	-1.928	0.079
H14	-2.148	-1.044	-0.545

Bonds of each atom but hydrogen, with their lengths:
C1: C2 1.206, H10 1.062
C2: C1 1.206, C3 1.455
C3: C2 1.455, O4 1.211, C5 1.511
O4: C3 1.211
C5: C3 1.511, C6 1.515, H11 1.092, H12 1.091
C6: C5 1.515, C7 1.504, H13 1.088, H14 1.091
C7: C6 1.504, O8 1.182, Br9 1.959
O8: C7 1.182
Br9: C7 1.959

Double bonds: C3=O4, C7=O8
Triple bond: C1#C2

SMILES: C#CC(=O)CCC(=O)Br


atom	x (Å)	y (Å)	z (Å)
O1	-2.820	-1.792	-0.484
C2	-2.081	-0.970	-0.042
C3	-2.341	-0.250	1.263
Cl4	-1.945	1.477	1.184
O5	-0.971	-0.588	-0.773
C6	0.219	-0.378	-0.129
O7	0.450	-0.791	0.971
C8	1.162	0.382	-1.012
C9	2.505	0.564	-0.341
Cl10	3.601	1.460	-1.423
H11	-1.740	-0.696	2.047
H12	-3.398	-0.351	1.482
H13	1.261	-0.155	-1.956
H14	0.705	1.343	-1.245
H15	2.418	1.134	0.577
H16	2.975	-0.389	-0.121

Bonds of each atom but hydrogen, with their lengths:
O1: C2 1.190
C2: O1 1.190, C3 1.513, O5 1.383
C3: C2 1.513, Cl4 1.774, H11 1.084, H12 1.084
Cl4: C3 1.774
O5: C2 1.383, C6 1.369
C6: O5 1.369, O7 1.197, C8 1.499
O7: C6 1.197
C8: C6 1.499, C9 1.512, H13 1.091, H14 1.089
C9: C8 1.512, Cl10 1.782, H15 1.084, H16 1.085
Cl10: C9 1.782

Double bonds: O1=C2, C6=O7

SMILES: O=C(CCl)OC(=O)CCCl


atom	x (Å)	y (Å)	z (Å)
C1	0.981	-4.041	-0.098
C2	0.239	-3.369	-0.977
C3	0.651	-2.090	-1.647
C4	2.016	-1.671	-1.361
C5	3.135	-1.311	-1.091
C6	4.486	-0.855	-0.780
S7	-0.551	-0.754	-1.254
C8	-0.241	-0.596	0.454
C9	-0.676	0.371	1.279
C10	-1.513	1.533	0.986
C11	-1.492	2.610	1.882
C12	-2.240	3.755	1.661
C13	-3.040	3.829	0.528
Cl14	-3.981	5.253	0.238
C15	-3.103	2.772	-0.369
C16	-2.344	1.632	-0.137
H17	1.971	-3.700	0.173
H18	0.611	-4.948	0.356
H19	-0.752	-3.716	-1.241
H20	0.519	-2.195	-2.726
H21	4.452	0.032	-0.151
H22	5.043	-1.628	-0.254
H23	5.026	-0.607	-1.691
H24	0.388	-1.379	0.857
H25	-0.334	0.299	2.305
H26	-0.866	2.548	2.763
H27	-2.208	4.583	2.353
H28	-3.746	2.839	-1.234
H29	-2.432	0.807	-0.829

Bonds of each atom but hydrogen, with their lengths:
C1: C2 1.332, H17 1.082, H18 1.080
C2: C1 1.332, C3 1.501, H19 1.083
C3: C2 1.501, C4 1.456, S7 1.840, H20 1.092
C4: C3 1.456, C5 1.206
C5: C4 1.206, C6 1.459
C6: C5 1.459, H21 1.088, H22 1.088, H23 1.088
S7: C3 1.840, C8 1.743
C8: S7 1.743, C9 1.343, H24 1.082
C9: C8 1.343, C10 1.462, H25 1.084
C10: C9 1.462, C11 1.401, C16 1.401
C11: C10 1.401, C12 1.385, H26 1.083
C12: C11 1.385, C13 1.389, H27 1.080
C13: C12 1.389, Cl14 1.731, C15 1.388
Cl14: C13 1.731
C15: C13 1.388, C16 1.389, H28 1.080
C16: C10 1.401, C15 1.389, H29 1.080

Double bonds: C1=C2, C8=C9
Triple bond: C4#C5
Aromatic bonds: C10:C11, C10:C16, C11:C12, C12:C13, C13:C15, C15:C16

SMILES: C=C[C@H](C#CC)S/C=C\c1ccc(Cl)cc1